Acidities of C=CC(=O)CC1CC1, computed (isolated molecules, 298.15 K, ±0.5 kcal/mol):

| ion formed | atom | deprotonation enthalpy (kcal/mol) |
| --- | --- | --- |
| C=CC(=O)[CH-]C1CC1 | C | 360.1 |